Conformers, computed (gas phase, atoms numbered as in the SMILES, hydrogens last, ±0.004 eV)

OC1=NCCO1:

{"conformer": "1", "shape": "H7-O1-C2-N3 2°", "relative_energy_ev": 0.000}
{"conformer": "2", "shape": "H7-O1-C2-N3 177°", "relative_energy_ev": 0.087}

O=C(Nc1ccccc1)c1ccnc2cocc12:

{"conformer": "1", "shape": "O1-C2-N3-C4 -1°; C2-N3-C4-C5 167°; O1-C2-C10-C11 154°", "relative_energy_ev": 0.000}
{"conformer": "2", "shape": "O1-C2-N3-C4 1°; C2-N3-C4-C5 -17°; O1-C2-C10-C11 -29°", "relative_energy_ev": 0.010}
{"conformer": "3", "shape": "O1-C2-N3-C4 -157°; C2-N3-C4-C5 -144°; O1-C2-C10-C11 -143°", "relative_energy_ev": 0.140}
{"conformer": "4", "shape": "O1-C2-N3-C4 -161°; C2-N3-C4-C5 -150°; O1-C2-C10-C11 40°", "relative_energy_ev": 0.158}

FC[C@H]1[C@@H]2[C@H](S)[C@H]12:

{"conformer": "1", "shape": "F1-C2-C3-C4 -35°; C4-C5-S6-H13 73°", "relative_energy_ev": 0.000}
{"conformer": "2", "shape": "F1-C2-C3-C4 83°; C4-C5-S6-H13 -147°", "relative_energy_ev": 0.014}

N#Cc1ccc(C=C=CC2CC2)cc1:

{"conformer": "1", "shape": "C5-C6-C7-C8 180°; C8-C9-C10-C11 146°", "relative_energy_ev": 0.000}
{"conformer": "2", "shape": "C5-C6-C7-C8 -179°; C8-C9-C10-C11 76°", "relative_energy_ev": 0.014}

O=C(c1nnc2c(n1)CCC2)c1ccccc1C(F)(F)F:

{"conformer": "1", "shape": "O1-C2-C3-N4 -147°; O1-C2-C12-C13 49°; C16-C17-C18-F19 -33°", "relative_energy_ev": 0.000}
{"conformer": "2", "shape": "O1-C2-C3-N4 168°; O1-C2-C12-C13 117°; C16-C17-C18-F19 22°", "relative_energy_ev": 0.052}
{"conformer": "3", "shape": "O1-C2-C3-N4 -23°; O1-C2-C12-C13 -50°; C16-C17-C18-F19 39°", "relative_energy_ev": 0.056}

CC[C@H]1C[C@H](C#Cc2cncnc2)[C@H]2[C@H]1CCS[C@@H]2C(F)(F)F:

{"conformer": "1", "shape": "C1-C2-C3-C4 63°; S18-C19-C20-F21 59°", "relative_energy_ev": 0.000}
{"conformer": "2", "shape": "C1-C2-C3-C4 165°; S18-C19-C20-F21 58°", "relative_energy_ev": 0.035}
{"conformer": "3", "shape": "C1-C2-C3-C4 68°; S18-C19-C20-F21 -59°", "relative_energy_ev": 0.054}
{"conformer": "4", "shape": "C1-C2-C3-C4 -62°; S18-C19-C20-F21 178°", "relative_energy_ev": 0.089}
{"conformer": "5", "shape": "C1-C2-C3-C4 -62°; S18-C19-C20-F21 178°", "relative_energy_ev": 0.089}